Computed conformers (isolated molecules, atoms numbered as in the SMILES, hydrogens last, from a machine-learned potential, ±0.004 eV):

**CCC(=O)[C@@H]1C[C@H](C(F)(F)F)C[C@H](P(C)C)O1**

| conformer | shape | energy above the lowest (eV) |
| --- | --- | --- |
| 1 | C1-C2-C3-O4 1°; C2-C3-C5-C6 107°; C6-C7-C8-F9 178°; C12-C13-P14-C15 -76°; C3 on C5 equatorial; C8 on C7 equatorial; P14 on C13 equatorial | 0.000 |
| 2 | C1-C2-C3-O4 -2°; C2-C3-C5-C6 137°; C6-C7-C8-F9 58°; C12-C13-P14-C15 -174°; C3 on C5 equatorial; C8 on C7 equatorial; P14 on C13 equatorial | 0.002 |
| 3 | C1-C2-C3-O4 105°; C2-C3-C5-C6 111°; C6-C7-C8-F9 178°; C12-C13-P14-C15 -76°; C3 on C5 equatorial; C8 on C7 equatorial; P14 on C13 equatorial | 0.037 |

**CCC(=O)[C@@H]1C[C@@H](/C=N/O)CN1**

| conformer | shape | energy above the lowest (eV) |
| --- | --- | --- |
| 1 | C1-C2-C3-O4 -12°; C2-C3-C5-C6 -80°; C6-C7-C8-N9 -124°; C8-N9-O10-H23 180°; hydrogen bond N12-H···O4 2.14 Å | 0.000 |
| 2 | C1-C2-C3-O4 -12°; C2-C3-C5-C6 -81°; C6-C7-C8-N9 0°; C8-N9-O10-H23 180°; hydrogen bond N12-H···O4 2.15 Å | 0.019 |
| 3 | C1-C2-C3-O4 -6°; C2-C3-C5-C6 -68°; C6-C7-C8-N9 -10°; C8-N9-O10-H23 -179°; hydrogen bond N12-H···O4 2.22 Å | 0.020 |
| 4 | C1-C2-C3-O4 -11°; C2-C3-C5-C6 -82°; C6-C7-C8-N9 121°; C8-N9-O10-H23 -180°; hydrogen bond N12-H···O4 2.16 Å | 0.040 |
| 5 | C1-C2-C3-O4 82°; C2-C3-C5-C6 -78°; C6-C7-C8-N9 0°; C8-N9-O10-H23 180°; hydrogen bond N12-H···O4 2.14 Å | 0.052 |